# Conformers, computed (gas phase, atoms numbered as in the SMILES, hydrogens last, from a machine-learned potential, ±0.004 eV)

## CC(C)(C)[SiH2]OCc1ccncc1

| conformer | shape | relative energy (eV) |
| --- | --- | --- |
| 1 | C1-C2-Si5-O6 59°; C2-Si5-O6-C7 178°; Si5-O6-C7-C8 176°; O6-C7-C8-C9 0° | 0.000 |
| 2 | C1-C2-Si5-O6 176°; C2-Si5-O6-C7 84°; Si5-O6-C7-C8 -110°; O6-C7-C8-C9 -26° | 0.001 |
| 3 | C1-C2-Si5-O6 61°; C2-Si5-O6-C7 176°; Si5-O6-C7-C8 -91°; O6-C7-C8-C9 164° | 0.013 |
| 4 | C1-C2-Si5-O6 55°; C2-Si5-O6-C7 107°; Si5-O6-C7-C8 -85°; O6-C7-C8-C9 115° | 0.022 |
| 5 | C1-C2-Si5-O6 -177°; C2-Si5-O6-C7 -153°; Si5-O6-C7-C8 89°; O6-C7-C8-C9 55° | 0.040 |

## CCc1ncc(NC(=O)[C@@H]2CCC[C@H]2C)n1C

| conformer | shape | relative energy (eV) |
| --- | --- | --- |
| 1 | C1-C2-C3-N4 102°; C5-C6-N7-C8 -118°; C6-N7-C8-O9 -6°; N7-C8-C10-C11 -136° | 0.000 |
| 2 | C1-C2-C3-N4 -95°; C5-C6-N7-C8 -115°; C6-N7-C8-O9 -7°; N7-C8-C10-C11 -124° | 0.010 |
| 3 | C1-C2-C3-N4 100°; C5-C6-N7-C8 -3°; C6-N7-C8-O9 1°; N7-C8-C10-C11 -136° | 0.149 |
| 4 | C1-C2-C3-N4 -99°; C5-C6-N7-C8 2°; C6-N7-C8-O9 2°; N7-C8-C10-C11 -130° | 0.149 |
| 5 | C1-C2-C3-N4 104°; C5-C6-N7-C8 30°; C6-N7-C8-O9 5°; N7-C8-C10-C11 -130° | 0.159 |

## CC(=O)NC[C@@H](N=O)[Si](C)(C)C

| conformer | shape | relative energy (eV) |
| --- | --- | --- |
| 1 | C1-C2-N4-C5 -179°; C2-N4-C5-C6 -115°; N4-C5-C6-N7 -70°; C5-C6-N7-O8 17°; C5-C6-Si9-C10 170° | 0.000 |
| 2 | C1-C2-N4-C5 -173°; C2-N4-C5-C6 75°; N4-C5-C6-N7 63°; C5-C6-N7-O8 14°; C5-C6-Si9-C10 53° | 0.032 |
| 3 | C1-C2-N4-C5 -172°; C2-N4-C5-C6 77°; N4-C5-C6-N7 69°; C5-C6-N7-O8 -145°; C5-C6-Si9-C10 65° | 0.077 |
| 4 | C1-C2-N4-C5 178°; C2-N4-C5-C6 107°; N4-C5-C6-N7 162°; C5-C6-N7-O8 22°; C5-C6-Si9-C10 -51° | 0.111 |
| 5 | C1-C2-N4-C5 -176°; C2-N4-C5-C6 -67°; N4-C5-C6-N7 -176°; C5-C6-N7-O8 18°; C5-C6-Si9-C10 77° | 0.149 |

## NC[C@@H](C=O)/C=C/O

| conformer | shape | relative energy (eV) |
| --- | --- | --- |
| 1 | H9-N1-C2-C3 64°; N1-C2-C3-C4 170°; C2-C3-C4-O5 4°; C2-C3-C6-C7 117°; C6-C7-O8-H17 -1° | 0.000 |
| 2 | H9-N1-C2-C3 -61°; N1-C2-C3-C4 61°; C2-C3-C4-O5 11°; C2-C3-C6-C7 123°; C6-C7-O8-H17 -1° | 0.000 |
| 3 | H9-N1-C2-C3 -64°; N1-C2-C3-C4 174°; C2-C3-C4-O5 8°; C2-C3-C6-C7 118°; C6-C7-O8-H17 -1° | 0.031 |
| 4 | H9-N1-C2-C3 77°; N1-C2-C3-C4 -65°; C2-C3-C4-O5 -2°; C2-C3-C6-C7 129°; C6-C7-O8-H17 177° | 0.037 |
| 5 | H9-N1-C2-C3 64°; N1-C2-C3-C4 171°; C2-C3-C4-O5 2°; C2-C3-C6-C7 117°; C6-C7-O8-H17 180° | 0.039 |

17
NC[C@@H](C=O)/C=C/O conformer 1, 0.000 eV
N 1.836 -1.036 -0.558
C 1.084 0.074 -1.133
C 0.216 0.699 -0.052
C -0.404 2.001 -0.506
O -0.297 2.461 -1.616
C -0.879 -0.220 0.410
C -0.962 -0.678 1.660
O -1.914 -1.512 2.150
H 1.203 -1.762 -0.248
H 2.441 -1.450 -1.254
H 0.447 -0.204 -1.980
H 1.788 0.820 -1.499
H 0.847 0.935 0.812
H -1.001 2.521 0.266
H -1.620 -0.520 -0.326
H -0.240 -0.415 2.420
H -2.544 -1.714 1.453

17
NC[C@@H](C=O)/C=C/O conformer 2, 0.000 eV
N 1.468 2.179 -0.544
C 0.602 1.355 0.282
C 0.158 0.023 -0.327
C 1.330 -0.884 -0.637
O 2.462 -0.692 -0.261
C -0.769 -0.737 0.579
C -1.989 -1.129 0.211
O -2.878 -1.816 0.973
H 2.326 1.684 -0.747
H 1.024 2.402 -1.424
H -0.291 1.927 0.532
H 1.123 1.153 1.219
H -0.360 0.202 -1.277
H 1.077 -1.789 -1.219
H -0.404 -0.969 1.575
H -2.395 -0.916 -0.768
H -2.484 -1.993 1.831

17
NC[C@@H](C=O)/C=C/O conformer 3, 0.031 eV
N 0.586 1.995 -0.987
C -0.651 1.252 -0.797
C -0.606 0.196 0.311
C -1.965 -0.424 0.557
O -2.938 -0.227 -0.130
C 0.369 -0.907 0.016
C 1.425 -1.173 0.786
O 2.350 -2.144 0.582
H 0.802 2.537 -0.161
H 1.360 1.357 -1.123
H -1.453 1.958 -0.586
H -0.914 0.765 -1.736
H -0.307 0.668 1.255
H -2.014 -1.113 1.420
H 0.190 -1.499 -0.878
H 1.644 -0.605 1.681
H 2.122 -2.636 -0.211

17
NC[C@@H](C=O)/C=C/O conformer 4, 0.037 eV
N 0.218 -0.344 -2.201
C -0.443 0.669 -1.383
C -0.584 0.184 0.057
C -1.505 -1.016 0.148
O -2.091 -1.507 -0.786
C 0.730 -0.139 0.704
C 1.077 0.349 1.892
O 2.270 0.034 2.476
H -0.444 -1.074 -2.426
H 0.529 0.059 -3.073
H -1.435 0.946 -1.757
H 0.176 1.565 -1.380
H -1.079 0.964 0.650
H -1.614 -1.436 1.165
H 1.405 -0.793 0.168
H 0.433 1.020 2.450
H 2.357 0.518 3.297